Conformers (computed, isolated molecules, atoms numbered as in the SMILES, hydrogens last, ±0.4 kJ/mol):

C=C(CO/C=C/C(N)=O)C(N)=O

conformer: shape | relative energy (kJ/mol)
1: C1-C2-C3-O4 -119°; C2-C3-O4-C5 180°; C3-O4-C5-C6 0°; C5-C6-C7-N8 -180°; C6-C7-N8-H19 7° | 0.00
2: C1-C2-C3-O4 -3°; C2-C3-O4-C5 -179°; C3-O4-C5-C6 -1°; C5-C6-C7-N8 179°; C6-C7-N8-H19 -12° | 0.04
3: C1-C2-C3-O4 31°; C2-C3-O4-C5 76°; C3-O4-C5-C6 0°; C5-C6-C7-N8 -180°; C6-C7-N8-H19 -179° | 0.11
4: C1-C2-C3-O4 -130°; C2-C3-O4-C5 77°; C3-O4-C5-C6 -1°; C5-C6-C7-N8 178°; C6-C7-N8-H19 -15° | 1.56
5: C1-C2-C3-O4 120°; C2-C3-O4-C5 -71°; C3-O4-C5-C6 174°; C5-C6-C7-N8 178°; C6-C7-N8-H19 -10° | 2.35

C=C(CO/C=C\C(N)=O)C(N)=O

1: C1-C2-C3-O4 -122°; C2-C3-O4-C5 178°; C3-O4-C5-C6 152°; C5-C6-C7-N8 170°; C6-C7-N8-H19 -12°; hydrogen bond N11-H···O9 2.08 Å | 0.00
2: C1-C2-C3-O4 -126°; C2-C3-O4-C5 70°; C3-O4-C5-C6 -146°; C5-C6-C7-N8 5°; C6-C7-N8-H19 -5° | 0.89
3: C1-C2-C3-O4 -117°; C2-C3-O4-C5 -174°; C3-O4-C5-C6 169°; C5-C6-C7-N8 4°; C6-C7-N8-H19 170° | 2.84
4: C1-C2-C3-O4 111°; C2-C3-O4-C5 90°; C3-O4-C5-C6 -170°; C5-C6-C7-N8 2°; C6-C7-N8-H19 -9° | 2.97

C=C(CO/C=C/C(N)=O)NC(C)=O

1: C1-C2-C3-O4 134°; C2-C3-O4-C5 -68°; C3-O4-C5-C6 -179°; C5-C6-C7-N8 179°; C6-C7-N8-H20 11° | 0.00
2: C1-C2-C3-O4 -135°; C2-C3-O4-C5 -171°; C3-O4-C5-C6 -176°; C5-C6-C7-N8 -179°; C6-C7-N8-H20 13° | 2.56
3: C1-C2-C3-O4 -1°; C2-C3-O4-C5 -180°; C3-O4-C5-C6 180°; C5-C6-C7-N8 -180°; C6-C7-N8-H20 -180° | 9.28
4: C1-C2-C3-O4 8°; C2-C3-O4-C5 81°; C3-O4-C5-C6 -8°; C5-C6-C7-N8 176°; C6-C7-N8-H20 -171° | 9.42

C=C(CO/C=C\C(N)=O)NC(C)=O

1: C1-C2-C3-O4 -140°; C2-C3-O4-C5 64°; C3-O4-C5-C6 -142°; C5-C6-C7-N8 -7°; C6-C7-N8-H20 -25° | 0.00
2: C1-C2-C3-O4 127°; C2-C3-O4-C5 -64°; C3-O4-C5-C6 152°; C5-C6-C7-N8 -4°; C6-C7-N8-H20 12° | 0.88
3: C1-C2-C3-O4 139°; C2-C3-O4-C5 152°; C3-O4-C5-C6 -141°; C5-C6-C7-N8 -161°; C6-C7-N8-H20 14°; hydrogen bond N10-H···O9 2.02 Å | 3.36
4: C1-C2-C3-O4 132°; C2-C3-O4-C5 167°; C3-O4-C5-C6 172°; C5-C6-C7-N8 0°; C6-C7-N8-H20 -12° | 7.00